Computed isomers (isolated molecules, 298.15 K)

C18H19NO3S2 (±0.3 kcal/mol):

isomer: relative enthalpy (kcal/mol)
O=C(OCC[C@H]1C[C@H](/C=N/O)S[C@@H]1S)c1cccc2ccccc12: 0.0
O=C(OCC[C@H]1C[C@H](/C=N/O)S[C@H]1S)c1cccc2ccccc12: 1.3
O=C(OCC[C@H]1C[C@H](/C=N\O)S[C@H]1S)c1cccc2ccccc12: 2.6
O=C(OCC[C@H]1C[C@H](/C=N\O)S[C@@H]1S)c1cccc2ccccc12: 2.8

C12H23NO4S (±0.3 kcal/mol):

CO[C@H]1CCCC[C@@H]1O[C@H]1CC[C@H](S(N)(=O)=O)C1: 0.0
CO[C@H]1CCCC[C@H]1O[C@@H]1CC[C@@H](S(N)(=O)=O)C1: 0.6
CO[C@H]1CCCC[C@H]1O[C@H]1CC[C@H](S(N)(=O)=O)C1: 0.9
CO[C@H]1CCCC[C@H]1O[C@@H]1CC[C@H](S(N)(=O)=O)C1: 2.5

C13H12 (±0.2 kcal/mol):

C#CCc1cccc(/C=C/C=C)c1: 0.0
C#CCc1cccc(/C=C\C=C)c1: 1.7

C10H15NO2 (±0.6 kcal/mol):

CCOc1cc(O)cc(N(C)C)c1: 0.0
COc1ccc(COCCN)cc1: 8.0
C=CC/C=C\N[C@H](C=C)CC(=O)O: 14.3
C=C[C@H](N/C=C\CC(C)=O)[C@@H]1CO1: 41.4
C#CC/C=N/OC(=O)CC(C)(C)C: 53.3
C=CC[C@H](C=C)C[C@@H](C=C)[N+](=O)[O-]: 84.4